Computed reaction enthalpies from bond strengths (isolated molecules, 298.15 K, bond dissociation enthalpies in kcal/mol, ±0.5 kcal/mol)

O=C1OCCC1S + hydrogen chloride (Cl) -> O=C1OCCC1(S)Cl + hydrogen ([H][H])
Broken: C-H in O=C1OCCC1S 84.1, Cl-H in hydrogen chloride (Cl) 103.0
Formed: C-Cl in O=C1OCCC1(S)Cl 65.9, H-H in hydrogen ([H][H]) 104.1
ΔH = 187.1 - 170.0 = 17.1 kcal/mol

C=NC(=O)CP(C)C + ammonia (N) -> CP(C)CN + C=NC=O
Broken: C-C in C=NC(=O)CP(C)C 66.8, N-H in ammonia (N) 107.2
Formed: C-N in CP(C)CN 79.1, C-H in C=NC=O 73.6
ΔH = 174.0 - 152.7 = 21.3 kcal/mol

CN(C)[N+](=O)[O-] + hydrogen sulfide (S) -> CN(CS)[N+](=O)[O-] + hydrogen ([H][H])
Broken: C-H in CN(C)[N+](=O)[O-] 93.1, S-H in hydrogen sulfide (S) 90.9
Formed: C-S in CN(CS)[N+](=O)[O-] 68.5, H-H in hydrogen ([H][H]) 104.1
ΔH = 184.0 - 172.6 = 11.4 kcal/mol

O=CN1CCOC(O)C1 + hydrogen peroxide (OO) -> formic acid (O=CO) + OC1CN(O)CCO1
Broken: C-N in O=CN1CCOC(O)C1 94.8, O-O in hydrogen peroxide (OO) 50.1
Formed: C-O in formic acid (O=CO) 109.2, N-O in OC1CN(O)CCO1 63.3
ΔH = 144.9 - 172.5 = -27.6 kcal/mol

CCCC(=O)CO + water (O) -> CCCC(=O)COO + hydrogen ([H][H])
Broken: O-H in CCCC(=O)CO 107.7, O-H in water (O) 118.6
Formed: O-O in CCCC(=O)COO 44.7, H-H in hydrogen ([H][H]) 104.1
ΔH = 226.3 - 148.8 = 77.5 kcal/mol